**Computed enthalpies of isomers of C13H12BNO2 (gas phase, 298.15 K, ±0.3 kcal/mol)**

| isomer | ΔH relative to the lowest isomer listed (kcal/mol) |
| --- | --- |
| OB(O)/C=C\c1cccc(-c2ccncc2)c1 | 1.8 |
| OB(O)/C=C/c1cccc(-c2ccncc2)c1 | 0.0 |